# Reaction enthalpies from bond strengths, computed (isolated molecules, 298.15 K, bond dissociation enthalpies in kJ/mol, ±2 kJ/mol)

CCN1CCCCCC1 + [H][H] -> C + CN1CCCCCC1
Broken: C-C in CCN1CCCCCC1 333.8, H-H in [H][H] 435.4
Formed: C-H in C 438.0, C-H in CN1CCCCCC1 379.8
ΔH = 769.2 - 817.8 = -48.6 kJ/mol

CCN1CCSC1C + C -> CC1SCCN1C + CC
Broken: N-C in CCN1CCSC1C 320.6, C-H in C 438.0
Formed: N-C in CC1SCCN1C 323.6, C-H in CC 422.8
ΔH = 758.6 - 746.4 = 12.2 kJ/mol

CCNNc1nnns1 + [H][H] -> Nc1nnns1 + CCN
Broken: N-N in CCNNc1nnns1 252.9, H-H in [H][H] 435.4
Formed: N-H in Nc1nnns1 406.4, N-H in CCN 416.2
ΔH = 688.3 - 822.6 = -134.3 kJ/mol

CCOC(=O)C1(N)CN1 + O -> CCO + NC1(C(=O)O)CN1
Broken: C-O in CCOC(=O)C1(N)CN1 375.6, O-H in O 496.4
Formed: C-O in CCO 392.7, O-H in NC1(C(=O)O)CN1 467.1
ΔH = 872.0 - 859.8 = 12.2 kJ/mol